Deprotonation enthalpies (calculated, isolated molecules, 298.15 K, ±0.5 kcal/mol)

CCC(=O)NCc1ccccc1

ion formed: atom, deprotonation enthalpy (kcal/mol)
CCC(=O)[N-]Cc1ccccc1: N, 355.3
C[CH-]C(=O)NCc1ccccc1: C, 372.7

CCCC(=O)NC

CCCC(=O)[N-]C: N, 360.7
CC[CH-]C(=O)NC: C, 377.0

CCCC(=O)NCC

CCCC(=O)[N-]CC: N, 360.0
CC[CH-]C(=O)NCC: C, 377.1

CCCC(=O)NCC#N

CCCC(=O)[N-]CC#N: N, 344.6
CCCC(=O)N[CH-]C#N: C, 359.1
CC[CH-]C(=O)NCC#N: C, 364.4

CCCC(=O)NCC(=O)O

CCCC(=O)NCC(=O)[O-]: O, 331.8
CCCC(=O)[N-]CC(=O)O: N, 338.5
CCCC(=O)N[CH-]C(=O)O: C, 356.6

CCCC(=O)NCC(=O)OC

CCCC(=O)[N-]CC(=O)OC: N, 355.7
CCCC(=O)N[CH-]C(=O)OC: C, 359.9
CC[CH-]C(=O)NCC(=O)OC: C, 372.6